**Conformers, computed (isolated molecules, atoms numbered as in the SMILES, hydrogens last, machine-learned potential, ±0.4 kJ/mol)**

N#CC/C(O)=C/C(=O)CF:

conformer,shape,ΔE (kJ/mol)
1,C2-C3-C4-O5 180°; C3-C4-O5-H13 180°; C4-C6-C7-O8 0°; C6-C7-C9-F10 0°; hydrogen bond O5-H···O8 1.65 Å,0.0
2,C2-C3-C4-O5 -64°; C3-C4-O5-H13 -180°; C4-C6-C7-O8 0°; C6-C7-C9-F10 1°; hydrogen bond O5-H···O8 1.66 Å,5.8
3,C2-C3-C4-O5 -179°; C3-C4-O5-H13 -180°; C4-C6-C7-O8 0°; C6-C7-C9-F10 -180°; hydrogen bond O5-H···O8 1.67 Å,6.9

16
N#CC/C(O)=C/C(=O)CF conformer 1, 0.0 kJ/mol
N -2.260 0.408 2.740
C -1.239 -0.091 2.532
C 0.048 -0.719 2.257
C 0.517 -0.540 0.841
O 1.687 -1.124 0.645
C -0.163 0.131 -0.125
C 0.407 0.219 -1.444
O 1.494 -0.288 -1.750
C -0.331 0.958 -2.535
F -1.521 1.485 -2.088
H 0.804 -0.310 2.927
H -0.016 -1.787 2.466
H 1.918 -0.960 -0.308
H -1.113 0.589 0.089
H -0.533 0.265 -3.350
H 0.301 1.766 -2.898

16
N#CC/C(O)=C/C(=O)CF conformer 2, 5.8 kJ/mol
N 3.239 -2.588 0.089
C 2.731 -1.606 0.423
C 2.082 -0.371 0.867
C 0.974 0.037 -0.060
O 1.392 0.331 -1.276
C -0.326 0.110 0.331
C -1.324 0.526 -0.620
O -1.060 0.832 -1.788
C -2.774 0.598 -0.204
F -2.950 0.245 1.116
H 1.696 -0.513 1.873
H 2.830 0.422 0.890
H 0.585 0.588 -1.793
H -0.611 -0.149 1.336
H -3.352 -0.079 -0.832
H -3.132 1.616 -0.349

16
N#CC/C(O)=C/C(=O)CF conformer 3, 6.9 kJ/mol
N -1.268 3.113 -1.149
C -0.246 2.673 -0.837
C 1.030 2.092 -0.436
C 0.924 0.651 -0.023
O 2.101 0.169 0.346
C -0.219 -0.076 -0.023
C -0.183 -1.461 0.401
O 0.846 -2.023 0.766
C -1.502 -2.199 0.376
F -1.356 -3.490 0.793
H 1.740 2.167 -1.260
H 1.446 2.662 0.395
H 1.942 -0.777 0.599
H -1.146 0.379 -0.336
H -1.898 -2.192 -0.641
H -2.212 -1.688 1.030

N#CC/C(O)=C/C(=O)CS:

conformer,shape,ΔE (kJ/mol)
1,C2-C3-C4-O5 -180°; C3-C4-O5-H13 -180°; C4-C6-C7-O8 -1°; C6-C7-C9-S10 79°; C7-C9-S10-H17 61°; hydrogen bond O5-H···O8 1.66 Å,0.0
2,C2-C3-C4-O5 179°; C3-C4-O5-H13 -180°; C4-C6-C7-O8 -1°; C6-C7-C9-S10 -77°; C7-C9-S10-H17 71°; hydrogen bond O5-H···O8 1.66 Å,3.0
3,C2-C3-C4-O5 65°; C3-C4-O5-H13 180°; C4-C6-C7-O8 1°; C6-C7-C9-S10 -75°; C7-C9-S10-H17 -60°; hydrogen bond O5-H···O8 1.67 Å,7.2
4,C2-C3-C4-O5 -176°; C3-C4-O5-H13 180°; C4-C6-C7-O8 0°; C6-C7-C9-S10 62°; C7-C9-S10-H17 -164°; hydrogen bond O5-H···O8 1.66 Å,8.7

17
N#CC/C(O)=C/C(=O)CS conformer 1, 0.0 kJ/mol
N -3.359 -1.509 -0.387
C -2.379 -1.499 -0.998
C -1.135 -1.476 -1.761
C -0.076 -0.599 -1.157
O 1.028 -0.604 -1.889
C -0.217 0.113 -0.013
C 0.876 0.935 0.460
O 1.956 1.007 -0.138
C 0.691 1.706 1.739
S 0.911 0.595 3.157
H -0.742 -2.489 -1.845
H -1.338 -1.129 -2.774
H 1.666 -0.006 -1.420
H -1.138 0.063 0.544
H 1.401 2.527 1.780
H -0.325 2.087 1.824
H 2.181 0.279 2.878

17
N#CC/C(O)=C/C(=O)CS conformer 2, 3.0 kJ/mol
N -0.831 -3.454 -0.080
C -0.695 -2.668 0.755
C -0.516 -1.659 1.793
C -0.244 -0.285 1.249
O -0.107 0.602 2.222
C -0.147 0.022 -0.067
C 0.117 1.388 -0.470
O 0.243 2.302 0.351
C 0.254 1.675 -1.942
S 1.886 1.151 -2.545
H 0.313 -1.947 2.441
H -1.408 -1.616 2.419
H 0.064 1.471 1.771
H -0.271 -0.751 -0.809
H 0.208 2.749 -2.097
H -0.527 1.185 -2.519
H 1.661 -0.165 -2.472

17
N#CC/C(O)=C/C(=O)CS conformer 3, 7.2 kJ/mol
N -3.566 -0.666 2.460
C -3.060 -0.211 1.527
C -2.412 0.383 0.356
C -1.113 -0.300 0.037
O -1.266 -1.559 -0.337
C 0.089 0.323 0.116
C 1.301 -0.401 -0.203
O 1.285 -1.580 -0.572
C 2.619 0.319 -0.099
S 2.823 1.458 -1.498
H -3.081 0.282 -0.499
H -2.243 1.441 0.542
H -0.355 -1.904 -0.520
H 0.142 1.357 0.416
H 3.428 -0.405 -0.070
H 2.650 0.946 0.790
H 2.760 0.517 -2.447

17
N#CC/C(O)=C/C(=O)CS conformer 4, 8.7 kJ/mol
N -0.809 -1.131 3.339
C -0.909 -1.595 2.286
C -1.035 -2.169 0.951
C -0.617 -1.234 -0.148
O -0.829 -1.770 -1.341
C -0.086 -0.001 0.041
C 0.269 0.808 -1.105
O 0.105 0.417 -2.266
C 0.841 2.183 -0.862
S 2.415 2.025 0.041
H -0.432 -3.075 0.887
H -2.071 -2.463 0.779
H -0.529 -1.090 -1.999
H 0.076 0.373 1.039
H 0.142 2.750 -0.248
H 0.986 2.670 -1.821
H 2.482 3.303 0.425

N#CC/C(O)=C\C(=O)CS:

conformer,shape,ΔE (kJ/mol)
1,C2-C3-C4-O5 2°; C3-C4-O5-H13 -1°; C4-C6-C7-O8 -2°; C6-C7-C9-S10 75°; C7-C9-S10-H17 61°,0.0
2,C2-C3-C4-O5 -62°; C3-C4-O5-H13 178°; C4-C6-C7-O8 7°; C6-C7-C9-S10 -68°; C7-C9-S10-H17 -60°,3.2
3,C2-C3-C4-O5 70°; C3-C4-O5-H13 -176°; C4-C6-C7-O8 2°; C6-C7-C9-S10 -65°; C7-C9-S10-H17 -58°,3.6
4,C2-C3-C4-O5 -4°; C3-C4-O5-H13 2°; C4-C6-C7-O8 1°; C6-C7-C9-S10 -126°; C7-C9-S10-H17 -50°,3.8

17
N#CC/C(O)=C\C(=O)CS conformer 1, 0.0 kJ/mol
N 0.930 3.791 1.960
C 0.383 2.885 1.494
C -0.188 1.694 0.871
C 0.890 0.829 0.250
O 2.170 1.214 0.382
C 0.630 -0.309 -0.421
C -0.719 -0.819 -0.642
O -1.732 -0.290 -0.208
C -0.828 -2.096 -1.445
S -0.320 -3.516 -0.435
H -0.743 1.120 1.611
H -0.917 1.982 0.116
H 2.233 2.046 0.867
H 1.468 -0.866 -0.812
H -1.848 -2.218 -1.793
H -0.144 -2.088 -2.292
H -1.265 -3.360 0.499

17
N#CC/C(O)=C\C(=O)CS conformer 2, 3.2 kJ/mol
N 3.758 -0.635 -1.699
C 2.776 -0.966 -1.188
C 1.522 -1.376 -0.553
C 1.132 -0.417 0.532
O 2.067 -0.392 1.502
C 0.014 0.328 0.571
C -1.035 0.362 -0.458
O -1.093 -0.376 -1.426
C -2.118 1.399 -0.248
S -3.138 0.997 1.197
H 0.733 -1.427 -1.298
H 1.665 -2.362 -0.111
H 1.821 0.248 2.176
H -0.141 0.970 1.431
H -2.726 1.465 -1.145
H -1.682 2.373 -0.027
H -3.556 -0.191 0.745

17
N#CC/C(O)=C\C(=O)CS conformer 3, 3.6 kJ/mol
N 1.399 0.596 3.607
C 0.493 0.566 2.892
C -0.652 0.537 1.978
C -0.571 -0.644 1.058
O -0.792 -1.788 1.735
C -0.325 -0.609 -0.264
C -0.071 0.603 -1.055
O -0.008 1.733 -0.604
C 0.133 0.383 -2.540
S 1.631 -0.585 -2.871
H -1.563 0.453 2.570
H -0.665 1.455 1.398
H -0.679 -2.541 1.147
H -0.297 -1.548 -0.804
H -0.684 -0.208 -2.955
H 0.175 1.347 -3.036
H 2.477 0.251 -2.258

17
N#CC/C(O)=C\C(=O)CS conformer 4, 3.8 kJ/mol
N 2.422 3.641 -0.108
C 2.035 2.552 -0.154
C 1.421 1.228 -0.170
C -0.047 1.302 0.192
O -0.554 2.489 0.553
C -0.868 0.232 0.182
C -0.432 -1.107 -0.189
O 0.718 -1.385 -0.499
C -1.493 -2.191 -0.207
S -1.020 -3.600 0.826
H 1.939 0.570 0.526
H 1.539 0.768 -1.149
H 0.115 3.182 0.504
H -1.899 0.392 0.463
H -2.445 -1.831 0.176
H -1.633 -2.516 -1.238
H 0.200 -3.723 0.291